**Deprotonation enthalpies, calculated (gas phase, 298.15 K, ±0.02 eV)**

CON1CCC(OC(C)=O)CC1

{"ion_formed": "[CH2-]C(=O)OC1CCN(OC)CC1", "atom": "C", "deprotonation_enthalpy_ev": 16.012}

NCc1nnc[nH]1

{"ion_formed": "NCc1nnc[n-]1", "atom": "N", "deprotonation_enthalpy_ev": 14.634}

CC(=O)OCSSCc1ccc(C#N)cc1

{"ion_formed": "[CH2-]C(=O)OCSSCc1ccc(C#N)cc1", "atom": "C", "deprotonation_enthalpy_ev": 15.235}